Computed bond lengths and angles of CC(=O)NCC(=O)/C=C(/O)c1ccco1 (isolated molecules, atoms numbered as in the SMILES, hydrogens last)

bond	length (Å)
C1-C2	1.508
C2=O3	1.220
C2-N4	1.353
N4-C5	1.432
C5-C6	1.518
C6=O7	1.224
C6-C8	1.449
C8=C9	1.357
C9-O10	1.352
C9-C11	1.454
C11:C12	1.365
C12:C13	1.426
C13:C14	1.355
C14:O15	1.356
O15:C11	1.376
C1-H16	1.088
C1-H17	1.087
C1-H18	1.088
N4-H19	1.006
C5-H20	1.094
C5-H21	1.093
C8-H22	1.082
O10-H23	0.963
C12-H24	1.072
C13-H25	1.075
C14-H26	1.074

angle	value (degrees)
C1-C2-O3	122.3
C1-C2-N4	115.9
O3-C2-N4	121.9
C2-N4-C5	121.3
N4-C5-C6	109.6
C5-C6-O7	119.8
C5-C6-C8	113.9
O7-C6-C8	126.3
C6-C8-C9	129.3
C8-C9-O10	115.4
C8-C9-C11	130.1
O10-C9-C11	114.5
C9-C11-C12	137.7
C9-C11-O15	112.8